Geometry, computed (gas phase, Å, at the energy minimum)

27
C10H16O
H 2.312 1.531 1.437
C 1.370 1.665 -0.441
H -2.933 -1.508 2.401
C -1.182 0.249 0.536
H 2.823 0.037 -1.906
H 1.426 -0.349 0.221
H -2.920 -0.946 -0.031
C 1.784 -0.309 -1.882
H -0.636 -1.046 -1.065
H -0.664 -1.705 1.361
H -3.409 0.681 0.484
H -0.200 -0.406 2.478
H -0.846 0.635 -1.553
H 1.328 0.074 -2.801
C -0.924 -0.709 1.723
C -2.424 -0.605 2.074
H 1.050 2.336 -1.234
C -0.451 -0.013 -0.761
H -2.606 0.187 2.799
C 1.987 2.170 0.626
C 1.839 -1.809 -1.985
H 2.181 3.229 0.718
C -2.680 -0.114 0.633
C 1.061 0.212 -0.644
H -1.029 1.282 0.858
O 1.467 -2.572 -1.127
H 2.278 -2.198 -2.922
SMILES: C=C[C@H](CC=O)CC1CCC1

11
C4H2FNO3
O -1.807 -0.901 1.912
O -1.195 -2.507 0.568
O 0.355 -0.889 -0.787
C 0.804 1.300 -0.516
C 1.033 0.175 -1.233
N -1.177 -1.353 0.964
C -0.123 0.896 0.495
H 1.236 2.268 -0.683
F 1.787 -0.056 -2.269
C -0.348 -0.420 0.274
H -0.564 1.488 1.275
SMILES: O=[N+]([O-])c1ccc(F)o1

45
C15H21F3N2O4
F 1.771 3.461 -0.755
H -1.244 -0.104 -3.629
H -2.956 -0.261 0.953
H -1.257 2.296 -0.645
C 0.296 0.830 -0.870
C -1.676 -0.896 -0.675
O -1.345 0.957 0.902
H 1.357 2.973 2.633
H 0.817 1.407 -1.634
H -1.992 1.065 -2.512
H 1.438 -0.801 2.924
H -0.623 3.261 1.442
C -0.566 1.738 -0.001
H -1.418 -2.413 -2.799
H 2.291 0.715 1.414
H -0.874 -1.175 1.837
C 2.968 -1.791 1.705
C -2.309 0.188 0.198
C 0.805 3.865 0.069
N 2.866 -2.631 0.645
H 3.638 -3.035 0.152
C -0.528 -0.259 -1.523
C 0.781 -2.068 1.198
H -2.394 -2.572 0.420
H 0.561 1.409 2.475
F -0.116 4.486 -0.692
O 2.330 1.676 1.417
O 0.316 -1.253 -2.091
F 1.332 4.796 0.873
C 1.113 2.177 1.930
C 0.165 2.755 0.877
C -1.574 0.065 -2.606
C -2.483 -1.030 -2.002
C 1.535 -2.811 0.310
H -0.966 -2.929 -0.510
H 0.887 -1.586 -1.383
H -2.926 0.863 -0.407
N -0.605 -1.995 1.313
H -3.550 -0.821 -1.936
C 1.696 -1.417 2.078
C -1.424 -2.170 0.119
H 3.923 -1.515 2.114
H 1.053 0.352 -0.249
O -2.359 -2.281 -2.636
H 1.248 -3.520 -0.445
SMILES: OC[C@H]([C@H]1C[C@]2(O)C[C@@H](O)[C@]2(CNc2cc[nH]c2)CO1)C(F)(F)F

45
C15H21F3N2O4
C 0.018 -2.169 -0.682
C -1.764 0.083 0.192
H 1.169 -1.366 2.141
C 3.066 1.857 0.923
C 3.990 2.789 0.520
O -2.545 -1.632 -1.272
H 0.036 -0.591 -3.755
H 0.042 0.511 3.852
H -1.089 0.928 0.314
H 0.192 0.889 2.133
H 2.924 1.479 1.921
O -1.275 -2.093 -3.623
H 2.586 2.161 -2.349
N 1.261 0.562 -0.224
H 4.732 3.326 1.083
H 1.410 -0.173 0.450
C 0.113 0.075 2.857
C 0.872 0.054 -1.520
H 1.042 -2.530 -0.767
H -1.026 -1.705 3.112
H -2.126 -1.861 1.023
H -3.447 -1.300 -1.276
C -1.137 -0.762 2.571
F -2.468 1.189 2.827
C -1.775 0.162 -2.613
O -0.102 -1.715 0.686
C 2.845 2.164 -1.307
C -1.677 -0.464 -1.209
H 4.400 3.598 -1.380
H -2.778 0.386 0.455
C -0.273 -0.974 -1.564
F -2.316 -0.143 4.508
C 2.337 1.463 -0.235
C -1.344 -1.105 1.090
H -0.670 -2.993 -0.863
H 1.717 -0.431 -2.036
H 0.606 0.918 -2.131
C -2.357 -0.102 3.172
N 3.849 2.977 -0.823
O 1.282 -0.724 2.850
C -0.735 -0.930 -3.066
H -2.754 0.117 -3.087
F -3.495 -0.706 2.797
H -1.377 1.171 -2.683
H -1.958 -2.390 -3.013
SMILES: OC[C@H]([C@H]1C[C@@]2(O)C[C@H](O)[C@]2(CNc2cc[nH]c2)CO1)C(F)(F)F

21
C7H7N3O4
N 2.939 -2.784 0.124
H -0.196 2.616 0.780
H 1.269 -2.642 1.505
N -2.934 0.709 -1.981
O -2.569 0.262 -0.698
H -0.848 -1.135 0.958
O 0.692 -0.040 0.120
H 4.125 -2.046 -1.481
H -1.970 0.803 1.875
C 1.585 -1.025 0.045
H 0.233 -0.307 2.118
H -2.392 2.447 -2.969
C -0.267 -0.229 1.152
N -1.562 2.203 -0.984
O -0.486 2.145 1.569
C -1.167 0.993 1.159
O 2.519 -0.855 -0.914
C 3.301 -1.968 -0.798
C -2.311 1.845 -2.080
C 1.811 -2.190 0.696
C -1.769 1.199 -0.196
SMILES: O[C@H](COc1cnco1)c1ncno1